**Calculated conformers (gas phase, atoms numbered as in the SMILES, hydrogens last, from a machine-learned potential, ±0.1 kcal/mol)**

N[C@@H]1CCN[C@H]2CC[C@@H](C(F)(F)F)[C@@H]12

| conformer | shape | ΔE (kcal/mol) |
| --- | --- | --- |
| 1 | H15-N1-C2-C3 68°; C8-C9-C10-F11 56°; N1 on C2 equatorial; C7 on C6 axial; C9 on C14 equatorial | 0.00 |
| 2 | H15-N1-C2-C3 -175°; C8-C9-C10-F11 58°; N1 on C2 axial; C7 on C6 equatorial; C9 on C14 axial | 0.45 |
| 3 | H15-N1-C2-C3 -58°; C8-C9-C10-F11 57°; N1 on C2 axial; C7 on C6 equatorial; C9 on C14 axial | 1.09 |
| 4 | H15-N1-C2-C3 -64°; C8-C9-C10-F11 54°; N1 on C2 equatorial; C7 on C6 axial; C9 on C14 equatorial | 1.32 |
| 5 | H15-N1-C2-C3 -179°; C8-C9-C10-F11 -63°; N1 on C2 axial; C7 on C6 equatorial; C9 on C14 axial | 2.10 |

CC(=O)O[C@@H](N)CC=O

| conformer | shape | ΔE (kcal/mol) |
| --- | --- | --- |
| 1 | C1-C2-O4-C5 176°; C2-O4-C5-N6 74°; O4-C5-N6-H14 57°; O4-C5-C7-C8 68°; C5-C7-C8-O9 10° | 0.00 |
| 2 | C1-C2-O4-C5 -175°; C2-O4-C5-N6 159°; O4-C5-N6-H14 59°; O4-C5-C7-C8 -65°; C5-C7-C8-O9 -7°; hydrogen bond N6-H···O9 2.21 Å | 0.68 |

O=C(N/C=C/c1ncccc1/C=N/O)C1CCCCCC1

| conformer | shape | ΔE (kcal/mol) |
| --- | --- | --- |
| 1 | O1-C2-N3-C4 1°; C2-N3-C4-C5 178°; C4-C5-C6-N7 -10°; C10-C11-C12-N13 -19°; C12-N13-O14-H29 179° | 0.00 |
| 2 | O1-C2-N3-C4 -178°; C2-N3-C4-C5 179°; C4-C5-C6-N7 9°; C10-C11-C12-N13 18°; C12-N13-O14-H29 -179° | 0.17 |
| 3 | O1-C2-N3-C4 -2°; C2-N3-C4-C5 -177°; C4-C5-C6-N7 0°; C10-C11-C12-N13 -18°; C12-N13-O14-H29 179° | 0.46 |
| 4 | O1-C2-N3-C4 -179°; C2-N3-C4-C5 -175°; C4-C5-C6-N7 8°; C10-C11-C12-N13 21°; C12-N13-O14-H29 -179° | 0.57 |
| 5 | O1-C2-N3-C4 -2°; C2-N3-C4-C5 -178°; C4-C5-C6-N7 2°; C10-C11-C12-N13 -179°; C12-N13-O14-H29 -180° | 0.73 |

O=C(N/C=C/c1ncccc1/C=N\O)C1CCCCCC1

| conformer | shape | ΔE (kcal/mol) |
| --- | --- | --- |
| 1 | O1-C2-N3-C4 2°; C2-N3-C4-C5 -178°; C4-C5-C6-N7 9°; C10-C11-C12-N13 41°; C12-N13-O14-H29 177° | 0.00 |
| 2 | O1-C2-N3-C4 1°; C2-N3-C4-C5 -2°; C4-C5-C6-N7 6°; C10-C11-C12-N13 37°; C12-N13-O14-H29 176° | 0.12 |
| 3 | O1-C2-N3-C4 1°; C2-N3-C4-C5 179°; C4-C5-C6-N7 0°; C10-C11-C12-N13 -120°; C12-N13-O14-H29 177° | 0.28 |
| 4 | O1-C2-N3-C4 2°; C2-N3-C4-C5 -4°; C4-C5-C6-N7 4°; C10-C11-C12-N13 40°; C12-N13-O14-H29 176° | 0.50 |
| 5 | O1-C2-N3-C4 1°; C2-N3-C4-C5 -1°; C4-C5-C6-N7 8°; C10-C11-C12-N13 38°; C12-N13-O14-H29 176° | 1.51 |

O=C(N/C=C\c1ncccc1/C=N/O)C1CCCCCC1

| conformer | shape | ΔE (kcal/mol) |
| --- | --- | --- |
| 1 | O1-C2-N3-C4 2°; C2-N3-C4-C5 179°; C4-C5-C6-N7 -3°; C10-C11-C12-N13 -24°; C12-N13-O14-H29 178°; hydrogen bond N3-H···N7 1.97 Å | 0.00 |
| 2 | O1-C2-N3-C4 1°; C2-N3-C4-C5 177°; C4-C5-C6-N7 4°; C10-C11-C12-N13 24°; C12-N13-O14-H29 -178°; hydrogen bond N3-H···N7 1.96 Å | 0.11 |
| 3 | O1-C2-N3-C4 0°; C2-N3-C4-C5 179°; C4-C5-C6-N7 4°; C10-C11-C12-N13 23°; C12-N13-O14-H29 -178°; hydrogen bond N3-H···N7 1.95 Å | 0.24 |
| 4 | O1-C2-N3-C4 -2°; C2-N3-C4-C5 -178°; C4-C5-C6-N7 -2°; C10-C11-C12-N13 180°; C12-N13-O14-H29 -180°; hydrogen bond N3-H···N7 1.96 Å | 0.40 |
| 5 | O1-C2-N3-C4 2°; C2-N3-C4-C5 179°; C4-C5-C6-N7 0°; C10-C11-C12-N13 -179°; C12-N13-O14-H29 -180°; hydrogen bond N3-H···N7 1.96 Å | 0.58 |

O=C(N/C=C\c1ncccc1/C=N\O)C1CCCCCC1

| conformer | shape | ΔE (kcal/mol) |
| --- | --- | --- |
| 1 | O1-C2-N3-C4 -2°; C2-N3-C4-C5 -178°; C4-C5-C6-N7 3°; C10-C11-C12-N13 44°; C12-N13-O14-H29 176°; hydrogen bond N3-H···N7 1.96 Å | 0.00 |
| 2 | O1-C2-N3-C4 0°; C2-N3-C4-C5 -180°; C4-C5-C6-N7 5°; C10-C11-C12-N13 41°; C12-N13-O14-H29 176°; hydrogen bond N3-H···N7 1.96 Å | 0.65 |
| 3 | O1-C2-N3-C4 0°; C2-N3-C4-C5 -180°; C4-C5-C6-N7 -4°; C10-C11-C12-N13 -42°; C12-N13-O14-H29 -177°; hydrogen bond N3-H···N7 1.94 Å | 0.75 |
| 4 | O1-C2-N3-C4 0°; C2-N3-C4-C5 -177°; C4-C5-C6-N7 -5°; C10-C11-C12-N13 -42°; C12-N13-O14-H29 -176°; hydrogen bond N3-H···N7 1.94 Å | 0.97 |
| 5 | O1-C2-N3-C4 -2°; C2-N3-C4-C5 -177°; C4-C5-C6-N7 -2°; C10-C11-C12-N13 117°; C12-N13-O14-H29 180°; hydrogen bond N3-H···N7 1.98 Å | 1.54 |